Computed conformers of C[Si](C)(C)[C@@H]1C[C@@H](Cl)[C@@H]2CCS[C@@H]2S[C@@H]1C=O (gas phase, atoms numbered as in the SMILES, hydrogens last, ±0.4 kJ/mol)

conformer: shape | ΔE (kJ/mol)
- 1: C1-Si2-C5-C6 69°; S14-C15-C16-O17 -125° | 0.0
- 2: C1-Si2-C5-C6 -84°; S14-C15-C16-O17 -132° | 7.8
- 3: C1-Si2-C5-C6 156°; S14-C15-C16-O17 -135° | 11.6